## Computed conformers (gas phase, atoms numbered as in the SMILES, hydrogens last, ±0.004 eV)

### O=CCC(=O)/C=C\CO

conformer,shape,energy above the lowest (eV)
1,O1-C2-C3-C4 101°; C2-C3-C4-O5 103°; C3-C4-C6-C7 -162°; C6-C7-C8-O9 -71°; C7-C8-O9-H17 71°; hydrogen bond O9-H···O5 1.99 Å,0.000
2,O1-C2-C3-C4 126°; C2-C3-C4-O5 5°; C3-C4-C6-C7 163°; C6-C7-C8-O9 69°; C7-C8-O9-H17 -72°; hydrogen bond O9-H···O5 1.98 Å,0.004
3,O1-C2-C3-C4 -1°; C2-C3-C4-O5 110°; C3-C4-C6-C7 163°; C6-C7-C8-O9 70°; C7-C8-O9-H17 -72°; hydrogen bond O9-H···O5 1.98 Å,0.015
4,O1-C2-C3-C4 2°; C2-C3-C4-O5 112°; C3-C4-C6-C7 166°; C6-C7-C8-O9 67°; C7-C8-O9-H17 -72°; hydrogen bond O9-H···O5 1.96 Å,0.016
5,O1-C2-C3-C4 -2°; C2-C3-C4-O5 -113°; C3-C4-C6-C7 178°; C6-C7-C8-O9 -179°; C7-C8-O9-H17 -177°,0.049

### O=CCC(=O)/C=C/CS

conformer,shape,energy above the lowest (eV)
1,O1-C2-C3-C4 112°; C2-C3-C4-O5 96°; C3-C4-C6-C7 4°; C6-C7-C8-S9 116°; C7-C8-S9-H17 -60°,0.000
2,O1-C2-C3-C4 -116°; C2-C3-C4-O5 -96°; C3-C4-C6-C7 -5°; C6-C7-C8-S9 116°; C7-C8-S9-H17 -57°,0.017
3,O1-C2-C3-C4 129°; C2-C3-C4-O5 -1°; C3-C4-C6-C7 1°; C6-C7-C8-S9 118°; C7-C8-S9-H17 -61°,0.032
4,O1-C2-C3-C4 3°; C2-C3-C4-O5 104°; C3-C4-C6-C7 -5°; C6-C7-C8-S9 -118°; C7-C8-S9-H17 54°,0.049
5,O1-C2-C3-C4 119°; C2-C3-C4-O5 83°; C3-C4-C6-C7 -177°; C6-C7-C8-S9 118°; C7-C8-S9-H17 -59°,0.054

### O=CCC(=O)/C=C\CS

conformer,shape,energy above the lowest (eV)
1,O1-C2-C3-C4 -136°; C2-C3-C4-O5 -59°; C3-C4-C6-C7 164°; C6-C7-C8-S9 94°; C7-C8-S9-H17 -71°,0.000
2,O1-C2-C3-C4 -4°; C2-C3-C4-O5 -111°; C3-C4-C6-C7 159°; C6-C7-C8-S9 96°; C7-C8-S9-H17 -69°,0.019
3,O1-C2-C3-C4 2°; C2-C3-C4-O5 -100°; C3-C4-C6-C7 -141°; C6-C7-C8-S9 109°; C7-C8-S9-H17 -63°,0.028
4,O1-C2-C3-C4 128°; C2-C3-C4-O5 -2°; C3-C4-C6-C7 178°; C6-C7-C8-S9 -114°; C7-C8-S9-H17 -66°,0.076
5,O1-C2-C3-C4 143°; C2-C3-C4-O5 33°; C3-C4-C6-C7 171°; C6-C7-C8-S9 -118°; C7-C8-S9-H17 -66°,0.083

### O=CCC(=O)/C=C/Cc1ccccc1

conformer,shape,energy above the lowest (eV)
1,O1-C2-C3-C4 -115°; C2-C3-C4-O5 -96°; C3-C4-C6-C7 -4°; C6-C7-C8-C9 0°; C7-C8-C9-C10 -89°,0.000
2,O1-C2-C3-C4 -129°; C2-C3-C4-O5 2°; C3-C4-C6-C7 0°; C6-C7-C8-C9 -122°; C7-C8-C9-C10 79°,0.039

### O=CCC(=O)/C=C\Cc1ccccc1

conformer,shape,energy above the lowest (eV)
1,O1-C2-C3-C4 127°; C2-C3-C4-O5 71°; C3-C4-C6-C7 -164°; C6-C7-C8-C9 -106°; C7-C8-C9-C10 -91°,0.000
2,O1-C2-C3-C4 128°; C2-C3-C4-O5 2°; C3-C4-C6-C7 161°; C6-C7-C8-C9 108°; C7-C8-C9-C10 94°,0.005
3,O1-C2-C3-C4 130°; C2-C3-C4-O5 -2°; C3-C4-C6-C7 -165°; C6-C7-C8-C9 -106°; C7-C8-C9-C10 87°,0.006
4,O1-C2-C3-C4 131°; C2-C3-C4-O5 63°; C3-C4-C6-C7 158°; C6-C7-C8-C9 108°; C7-C8-C9-C10 94°,0.006
5,O1-C2-C3-C4 -137°; C2-C3-C4-O5 -16°; C3-C4-C6-C7 -167°; C6-C7-C8-C9 -105°; C7-C8-C9-C10 89°,0.012

### O=CC/C=C/C(=O)CC(=O)O

conformer,shape,energy above the lowest (eV)
1,O1-C2-C3-C4 3°; C2-C3-C4-C5 131°; C4-C5-C6-O7 -178°; C5-C6-C8-C9 176°; C6-C8-C9-O10 -176°; hydrogen bond O11-H···O7 1.71 Å,0.000
2,O1-C2-C3-C4 -3°; C2-C3-C4-C5 -132°; C4-C5-C6-O7 178°; C5-C6-C8-C9 77°; C6-C8-C9-O10 -8°,0.025